## Enthalpies of isomers of C17H28N2O2 (calculated, gas phase, 298.15 K, ±1.3 kJ/mol)

| isomer | relative enthalpy (kJ/mol) |
| --- | --- |
| C=C(C(=O)OC)[C@H]1CN[C@@H]2C[C@H]3CCCCC[C@H]3N[C@H]2C1 | 0.0 |
| C=C(C(=O)OC)[C@H]1CN[C@H]2C[C@H]3CCCCC[C@@H]3N[C@@H]2C1 | 4.9 |
| C=C(C(=O)OC)[C@H]1CN[C@H]2C[C@H]3CCCCC[C@@H]3N[C@H]2C1 | 35.5 |
| C=C(C(=O)OC)[C@H]1CN[C@H]2C[C@@H]3CCCCC[C@@H]3N[C@@H]2C1 | 34.3 |